Bond dissociation enthalpies, calculated (isolated molecules, 298.15 K, ±2 kJ/mol):

C=NOC(=O)CC(N)=O:

bond: radicals formed, bond dissociation enthalpy (kJ/mol)
N-H: C=NOC(=O)CC([NH])=O + [H], 479.2
C-H: [CH]=NOC(=O)CC(N)=O + [H], 439.3
C-N: C=NOC(=O)C[C]=O + [NH2], 424.9
C-H: C=NOC(=O)[CH]C(N)=O + [H], 389.1
C-C: C=NO[C]=O + [CH2]C(N)=O, 370.4
C-C: [CH2]C(=O)ON=C + N[C]=O, 352.2
C-O: C=N[O] + NC(=O)C[C]=O, 305.8
N-O: C=[N] + NC(=O)CC([O])=O, 216.6

C=NOC(=O)CC1CO1:

C-H: [CH]=NOC(=O)CC1CO1 + [H], 439.1
C-H: C=NOC(=O)C[C]1CO1 + [H], 435.1
C-H: C=NOC(=O)CC1[CH]O1 + [H], 435.1
C-H: C=NOC(=O)[CH]C1CO1 + [H], 388.8
C-C: [CH2]C(=O)ON=C + [CH]1CO1, 384.9
C-C: C=NO[C]=O + [CH2]C1CO1, 370.1
C-O: C=N[O] + O=[C]CC1CO1, 302.7
N-O: C=[N] + [O]C(=O)CC1CO1, 211.2

C=NOC(=O)CCC:

C-H: [CH]=NOC(=O)CCC + [H], 437.2
C-H: [CH2]CCC(=O)ON=C + [H], 424.8
C-H: C=NOC(=O)C[CH]C + [H], 416.7
C-H: C=NOC(=O)[CH]CC + [H], 394.1
C-C: C=NO[C]=O + [CH2]CC, 383.3
C-C: [CH2]CC(=O)ON=C + [CH3], 375.9
C-C: [CH2]C(=O)ON=C + [CH2]C, 358.7
C-O: C=N[O] + CCC[C]=O, 300.8
N-O: C=[N] + CCCC([O])=O, 206.5

C=NOC(=O)CCC#N:

C-C: [CH2]CC(=O)ON=C + [C]#N, 504.8
C-H: [CH]=NOC(=O)CCC#N + [H], 440.2
C-H: C=NOC(=O)[CH]CC#N + [H], 403.5
C-H: C=NOC(=O)C[CH]C#N + [H], 392.0
C-C: C=NO[C]=O + [CH2]CC#N, 385.9
C-C: [CH2]C(=O)ON=C + [CH2]C#N, 332.8
C-O: C=N[O] + N#CCC[C]=O, 305.4
N-O: C=[N] + N#CCCC([O])=O, 216.6

C=NOC(=O)CCCO:

O-H: C=NOC(=O)CCC[O] + [H], 439.5
C-H: [CH]=NOC(=O)CCCO + [H], 438.0
C-H: C=NOC(=O)C[CH]CO + [H], 415.0
C-O: [CH2]CCC(=O)ON=C + [OH], 398.9
C-H: C=NOC(=O)[CH]CCO + [H], 394.2
C-H: C=NOC(=O)CC[CH]O + [H], 389.0
C-C: C=NO[C]=O + [CH2]CCO, 388.7
C-C: [CH2]CC(=O)ON=C + [CH2]O, 367.4
C-C: [CH2]C(=O)ON=C + [CH2]CO, 366.4
C-O: C=N[O] + O=[C]CCCO, 303.3
N-O: C=[N] + [O]C(=O)CCCO, 209.5

C=NOC(=O)CCN:

C-H: [CH]=NOC(=O)CCN + [H], 437.8
N-H: C=NOC(=O)CC[NH] + [H], 423.6
C-H: C=NOC(=O)[CH]CN + [H], 399.4
C-C: C=NO[C]=O + [CH2]CN, 389.8
C-H: C=NOC(=O)C[CH]N + [H], 385.7
C-N: [CH2]CC(=O)ON=C + [NH2], 364.4
C-C: [CH2]C(=O)ON=C + [CH2]N, 336.4
C-O: C=N[O] + NCC[C]=O, 303.3
N-O: C=[N] + NCCC([O])=O, 210.0

C=NOC(=O)CCO:

O-H: C=NOC(=O)CC[O] + [H], 449.4
C-H: [CH]=NOC(=O)CCO + [H], 438.6
C-H: C=NOC(=O)[CH]CO + [H], 403.8
C-O: [CH2]CC(=O)ON=C + [OH], 403.5
C-H: C=NOC(=O)C[CH]O + [H], 398.0
C-C: C=NO[C]=O + [CH2]CO, 392.7
C-C: [CH2]C(=O)ON=C + [CH2]O, 357.5
C-O: C=N[O] + O=[C]CCO, 305.7
N-O: C=[N] + [O]C(=O)CCO, 214.4

C=NOC(=O)CF:

C-H: [CH]=NOC(=O)CF + [H], 442.4
C-F: [CH2]C(=O)ON=C + [F], 437.3
C-H: C=NOC(=O)[CH]F + [H], 393.7
C-C: C=NO[C]=O + [CH2]F, 371.4
C-O: C=N[O] + O=[C]CF, 299.1
N-O: C=[N] + [O]C(=O)CF, 215.7